**Geometry and vibrations of CC(C)n1ncc([Si](C)(C)CN(C)C)n1, C10H22N4Si, computed (gas phase, Å, at the energy minimum)**

37
CC(C)n1ncc([Si](C)(C)CN(C)C)n1
C -1.89 1.50 -0.66
H -1.59 4.02 0.19
H 0.87 3.27 -1.30
C -0.01 -0.94 -0.42
N -1.09 2.55 -1.27
H -2.94 1.69 -0.92
H 2.69 -3.12 3.75
C 1.17 -1.50 -0.94
H 3.84 -0.86 1.95
H -1.84 1.53 0.44
H 0.42 2.49 0.23
H -2.86 -2.35 -1.05
N 1.32 -1.46 1.14
H 2.71 0.41 2.45
C 1.89 -1.59 2.48
C 3.04 -0.61 2.64
H -0.99 -1.29 -3.43
H 3.10 -3.31 2.04
H 1.45 -1.68 -1.96
H 0.74 1.51 -1.21
H -0.46 0.40 -3.37
H -3.11 -1.30 0.34
Si -1.54 -0.26 -1.24
C -2.99 -1.31 -0.74
H 1.47 -3.71 2.61
C -1.26 -0.29 -3.08
H 1.06 -1.31 3.13
N 1.99 -1.82 0.06
C -1.61 3.86 -0.90
H -1.02 4.64 -1.38
H -3.92 -0.94 -1.19
H 3.43 -0.66 3.66
N 0.13 -0.93 0.92
H -2.16 0.02 -3.61
H -2.64 3.95 -1.24
C 0.30 2.45 -0.86
C 2.31 -3.03 2.73

Harmonic vibrations (cm^-1): 16, 18, 39, 49, 79, 93, 114, 131, 145, 160, 179, 181, 203, 223, 238, 261, 269, 273, 288, 295, 337, 367, 372, 426, 432, 463, 530, 655, 677, 694, 697, 703, 714, 752, 783, 812, 857, 866, 871, 877, 911, 942, 966, 1016, 1030, 1064, 1072, 1096, 1120, 1162, 1167, 1182, 1189, 1204, 1272, 1276, 1288, 1292, 1297, 1299, 1333, 1358, 1364, 1396, 1408, 1413, 1427, 1442, 1452, 1457, 1461, 1467, 1470, 1478, 1490, 1490, 1498, 1499, 1502, 1504, 1506, 1515, 1522, 2895, 2930, 2936, 3028, 3030, 3031, 3046, 3050, 3072, 3076, 3102, 3112, 3113, 3115, 3119, 3119, 3124, 3128, 3132, 3134, 3142, 3262
Zero-point energy: 838.2 kJ/mol
Entropy at 298.15 K (vibrations below 60 cm^-1 counted as 60): 591.3 J/(mol K)
Rotational constants (GHz): 0.808, 0.305, 0.261